# Molecules in contact (computed, gas phase, best geometry found, against the relaxed molecules far apart, ±0.1 kcal/mol)

| pair | interaction energy (kcal/mol) | closest contact |
| --- | --- | --- |
| C/N=C(/C)CF with C#C (acetylene) | -4.2 | N···H 2.20 Å |
| COC(=O)OC (dimethyl carbonate) with ClC(Cl)Cl (chloroform) | -6.0 | O···H 2.14 Å |
| C (methane) with CCCC (butane) | -1.1 | H···H 2.53 Å |